Bonds broken and formed (computed, gas phase, 298.15 K, bond dissociation enthalpies in kcal/mol, machine-learned potential, ±0.7 kcal/mol)

C=CC(NC=Cc1ccc(N)cc1)NC(C)=O + chlorine, ClCl -> hydrogen chloride, Cl + C=CC(NC=Cc1ccc(N)c(Cl)c1)NC(C)=O; broken H-C in C=CC(NC=Cc1ccc(N)cc1)NC(C)=O 113.0, Cl-Cl in chlorine, ClCl 57.8; formed H-Cl in hydrogen chloride, Cl 103.0, C-Cl in C=CC(NC=Cc1ccc(N)c(Cl)c1)NC(C)=O 98.6; ΔH 170.8 - 201.6 = -30.8 kcal/mol